Computed isomers (isolated molecules, 298.15 K)

C12H10N2O (±0.2 kcal/mol)

{"isomer": "N#CC[C@@H](O)/C=C/c1ccc(C#N)cc1", "relative_enthalpy_kcal_per_mol": 0.0}
{"isomer": "N#CC[C@@H](O)/C=C\\c1ccc(C#N)cc1", "relative_enthalpy_kcal_per_mol": 1.4}

C5H7ClFNO (±0.4 kcal/mol)

{"isomer": "N#C[C@@](O)(CF)CCCl", "relative_enthalpy_kcal_per_mol": 0.0}
{"isomer": "O=C(CCF)/N=C/CCl", "relative_enthalpy_kcal_per_mol": 1.8}
{"isomer": "O=C1C[C@@H](F)CCN1Cl", "relative_enthalpy_kcal_per_mol": 3.8}
{"isomer": "O=C1C[C@@H](Cl)CCN1F", "relative_enthalpy_kcal_per_mol": 25.3}

C8H15NOS (±0.2 kcal/mol)

{"isomer": "C=C[C@@H](N)C[C@H](C=C)[S@@](C)=O", "relative_enthalpy_kcal_per_mol": 0.0}
{"isomer": "C=C[C@@H](N)C[C@@H](C=C)[S@](C)=O", "relative_enthalpy_kcal_per_mol": 0.4}
{"isomer": "C=C[C@@H](N)C[C@@H](C=C)[S@@](C)=O", "relative_enthalpy_kcal_per_mol": 0.5}
{"isomer": "C=C[C@@H](N)C[C@H](C=C)[S@](C)=O", "relative_enthalpy_kcal_per_mol": 0.8}

C14H14O4S (±0.3 kcal/mol)

{"isomer": "C#C[C@@H]1C[C@@H](S(=O)(=O)c2ccccc2)[C@H](C(=O)O)C1", "relative_enthalpy_kcal_per_mol": 0.0}
{"isomer": "C#C[C@H]1C[C@@H](S(=O)(=O)c2ccccc2)[C@H](C(=O)O)C1", "relative_enthalpy_kcal_per_mol": 0.3}
{"isomer": "C#C[C@@H]1C[C@@H](C(=O)O)[C@@H](S(=O)(=O)c2ccccc2)C1", "relative_enthalpy_kcal_per_mol": 4.2}
{"isomer": "C#C[C@@H]1C[C@H](C(=O)O)[C@H](S(=O)(=O)c2ccccc2)C1", "relative_enthalpy_kcal_per_mol": 4.6}

C13H15N (±0.2 kcal/mol)

{"isomer": "C#CCc1cccc(/C=C/N(C)C)c1", "relative_enthalpy_kcal_per_mol": 0.0}
{"isomer": "C#CCc1cccc(/C=C\\N(C)C)c1", "relative_enthalpy_kcal_per_mol": 3.7}

C5H7NOS (±0.18 kcal/mol)

{"isomer": "N#C[C@@H]1C[C@H](S)CO1", "relative_enthalpy_kcal_per_mol": 0.0}
{"isomer": "N#C[C@@H]1C[C@@H](S)CO1", "relative_enthalpy_kcal_per_mol": 0.2}